# Computed bond dissociation enthalpies (isolated molecules, 298.15 K, some bonds left out, ±0.5 kcal/mol)

## COC(=O)CC(OC)OC

bond,radicals formed,bond dissociation enthalpy (kcal/mol)
C-O,COC(=O)CC([O])OC + [CH3],83.1
C-C,[CH2]C(=O)OC + CO[CH]OC,84.9
C-O,[CH3] + COC(CC([O])=O)OC,88.3
C-O,CO[CH]CC(=O)OC + C[O],89.1
C-C,CO[C]=O + [CH2]C(OC)OC,94.4
C-H,CO[C](CC(=O)OC)OC + [H],96.7
C-H,[CH2]OC(CC(=O)OC)OC + [H],97.1
C-H,COC(=O)[CH]C(OC)OC + [H],98.0
C-H,[CH2]OC(=O)CC(OC)OC + [H],99.7
C-O,C[O] + COC(C[C]=O)OC,101.0

## COC(C#N)(CC(F)(F)F)OC

bond,radicals formed,bond dissociation enthalpy (kcal/mol)
C-O,C[O] + CO[C](C#N)CC(F)(F)F,74.7
C-C,CO[C](C#N)OC + [CH2]C(F)(F)F,79.4
C-O,[CH3] + COC([O])(C#N)CC(F)(F)F,88.3
C-C,[CH2]C(C#N)(OC)OC + F[C](F)F,97.9
C-H,[CH2]OC(C#N)(CC(F)(F)F)OC + [H],98.6
C-H,COC(C#N)([CH]C(F)(F)F)OC + [H],103.8
C-C,CO[C](CC(F)(F)F)OC + [C]#N,108.9
C-F,COC(C#N)(C[C](F)F)OC + [F],125.6

## COC(C#N)(Cc1ccc(C(F)(F)F)cc1)OC

bond,radicals formed,bond dissociation enthalpy (kcal/mol)
C-C,CO[C](C#N)OC + [CH2]c1ccc(C(F)(F)F)cc1,69.1
C-O,C[O] + CO[C](C#N)Cc1ccc(C(F)(F)F)cc1,76.9
C-O,[CH3] + COC([O])(C#N)Cc1ccc(C(F)(F)F)cc1,86.1
C-H,COC(C#N)([CH]c1ccc(C(F)(F)F)cc1)OC + [H],89.6
C-H,[CH2]OC(C#N)(Cc1ccc(C(F)(F)F)cc1)OC + [H],97.1
C-C,[CH2]C(C#N)(OC)OC + FC(F)(F)c1cc[c]cc1,104.9
C-C,COC(C#N)(Cc1cc[c]cc1)OC + F[C](F)F,110.8
C-C,CO[C](Cc1ccc(C(F)(F)F)cc1)OC + [C]#N,111.7
C-H,COC(C#N)(Cc1[c]cc(C(F)(F)F)cc1)OC + [H],112.8
C-H,COC(C#N)(Cc1c[c]c(C(F)(F)F)cc1)OC + [H],114.4
C-F,COC(C#N)(Cc1ccc([C](F)F)cc1)OC + [F],119.2

## COC(C#N)(Cc1ccc(Cl)cc1)OC

bond,radicals formed,bond dissociation enthalpy (kcal/mol)
C-C,CO[C](C#N)OC + [CH2]c1ccc(Cl)cc1,68.9
C-O,C[O] + CO[C](C#N)Cc1ccc(Cl)cc1,76.9
C-O,[CH3] + COC([O])(C#N)Cc1ccc(Cl)cc1,85.7
C-H,COC(C#N)([CH]c1ccc(Cl)cc1)OC + [H],89.0
C-H,[CH2]OC(C#N)(Cc1ccc(Cl)cc1)OC + [H],97.1
C-Cl,COC(C#N)(Cc1cc[c]cc1)OC + [Cl],97.1
C-C,[CH2]C(C#N)(OC)OC + Clc1cc[c]cc1,105.1
C-C,CO[C](Cc1ccc(Cl)cc1)OC + [C]#N,111.8
C-H,COC(C#N)(Cc1[c]cc(Cl)cc1)OC + [H],112.3
C-H,COC(C#N)(Cc1c[c]c(Cl)cc1)OC + [H],114.6

## COC(C)(CCO)OC

bond,radicals formed,bond dissociation enthalpy (kcal/mol)
C-O,[CH3] + COC(C)([O])CCO,82.9
C-C,CO[C](CCO)OC + [CH3],87.7
C-C,CO[C](C)OC + [CH2]CO,88.8
C-C,[CH2]C(C)(OC)OC + [CH2]O,88.9
C-O,C[O] + CO[C](C)CCO,89.5
C-O,[CH2]CC(C)(OC)OC + [OH],94.7
C-H,COC(C)(C[CH]O)OC + [H],96.6
C-H,[CH2]OC(C)(CCO)OC + [H],98.4
C-H,COC(C)([CH]CO)OC + [H],100.7
C-H,[CH2]C(CCO)(OC)OC + [H],103.2
O-H,COC(C)(CC[O])OC + [H],106.6

## COC(C)(CF)OC

bond,radicals formed,bond dissociation enthalpy (kcal/mol)
C-O,[CH3] + COC(C)([O])CF,84.2
C-O,C[O] + CO[C](C)CF,87.8
C-C,CO[C](CF)OC + [CH3],88.2
C-C,CO[C](C)OC + [CH2]F,88.5
C-H,[CH2]OC(C)(CF)OC + [H],96.8
C-H,COC(C)([CH]F)OC + [H],100.8
C-H,[CH2]C(CF)(OC)OC + [H],103.7
C-F,[CH2]C(C)(OC)OC + [F],112.7

## COC(C)(CN)OC

bond,radicals formed,bond dissociation enthalpy (kcal/mol)
C-C,CO[C](C)OC + [CH2]N,80.6
C-N,[CH2]C(C)(OC)OC + [NH2],87.2
C-C,CO[C](CN)OC + [CH3],88.2
C-O,C[O] + CO[C](C)CN,89.9
C-H,COC(C)([CH]N)OC + [H],91.9
C-H,[CH2]OC(C)(CN)OC + [H],95.7
N-H,COC(C)(C[NH])OC + [H],100.0
C-H,[CH2]C(CN)(OC)OC + [H],102.7

## COC(C)(CO)OC

bond,radicals formed,bond dissociation enthalpy (kcal/mol)
C-O,[CH3] + COC(C)([O])CO,82.5
C-C,CO[C](C)OC + [CH2]O,85.3
C-C,CO[C](CO)OC + [CH3],88.7
C-O,C[O] + CO[C](C)CO,90.0
C-H,COC(C)([CH]O)OC + [H],94.2
C-O,[CH2]C(C)(OC)OC + [OH],96.1
C-H,[CH2]OC(C)(CO)OC + [H],96.7
C-H,[CH2]C(CO)(OC)OC + [H],103.5
O-H,COC(C)(C[O])OC + [H],106.5